# Enthalpies of homolysis (calculated, gas phase, 298.15 K, machine-learned potential, ±0.02 eV)

## NN1CCC(Cl)C1

bond	radicals formed	enthalpy of homolysis (eV)
N-N	amino radical, [NH2] + ClC1CC[N]C1	2.591
N-H	[NH]N1CCC(Cl)C1 + hydrogen atom, [H]	3.511
C-Cl	NN1C[CH]CC1 + chlorine atom, [Cl]	3.580
C-H	NN1[CH]C(Cl)CC1 + hydrogen atom, [H]	3.776
C-H	NN1[CH]CC(Cl)C1 + hydrogen atom, [H]	3.973
C-H	NN1CC[C](Cl)C1 + hydrogen atom, [H]	4.136
C-H	NN1C[CH]C(Cl)C1 + hydrogen atom, [H]	4.236

## NN1CCC(O)C1

bond	radicals formed	enthalpy of homolysis (eV)
N-N	amino radical, [NH2] + OC1CC[N]C1	2.663
N-H	[NH]N1CCC(O)C1 + hydrogen atom, [H]	3.533
C-H	NN1[CH]C(O)CC1 + hydrogen atom, [H]	3.983
C-H	NN1[CH]CC(O)C1 + hydrogen atom, [H]	3.992
C-O	NN1C[CH]CC1 + hydroxyl radical, [OH]	4.102
C-H	NN1CC[C](O)C1 + hydrogen atom, [H]	4.144
C-H	NN1C[CH]C(O)C1 + hydrogen atom, [H]	4.268
O-H	NN1CCC([O])C1 + hydrogen atom, [H]	4.473

## NN1CCCC1

bond	radicals formed	enthalpy of homolysis (eV)
N-N	amino radical, [NH2] + C1CC[N]C1	2.618
N-H	[NH]N1CCCC1 + hydrogen atom, [H]	3.484
C-H	NN1[CH]CCC1 + hydrogen atom, [H]	3.962
C-H	NN1C[CH]CC1 + hydrogen atom, [H]	4.233

## O=C(O)C1CCN(C(F)(F)F)C1

bond	radicals formed	enthalpy of homolysis (eV)
C-C	O=[C]O + FC(F)(F)N1C[CH]CC1	3.872
C-H	O=C(O)[C]1CCN(C(F)(F)F)C1 + hydrogen atom, [H]	3.891
C-H	O=C(O)C1[CH]N(C(F)(F)F)CC1 + hydrogen atom, [H]	4.020
C-H	O=C(O)C1C[CH]N(C(F)(F)F)C1 + hydrogen atom, [H]	4.065
C-N	O=C(O)C1CC[N]C1 + F[C](F)F	4.066
C-H	O=C(O)C1[CH]CN(C(F)(F)F)C1 + hydrogen atom, [H]	4.268
C-O	O=[C]C1CCN(C(F)(F)F)C1 + hydroxyl radical, [OH]	4.766
O-H	[O]C(=O)C1CCN(C(F)(F)F)C1 + hydrogen atom, [H]	4.781
C-F	O=C(O)C1CCN([C](F)F)C1 + fluorine atom, [F]	5.434

## O=C(O)C1CCN(C2CC2)C1

bond	radicals formed	enthalpy of homolysis (eV)
C-N	O=C(O)C1CC[N]C1 + [CH]1CC1	3.853
C-H	O=C(O)[C]1CCN(C2CC2)C1 + hydrogen atom, [H]	3.888
C-C	O=[C]O + [CH]1CCN(C2CC2)C1	3.925
C-H	O=C(O)C1[CH]N(C2CC2)CC1 + hydrogen atom, [H]	3.927
C-H	O=C(O)C1C[CH]N(C2CC2)C1 + hydrogen atom, [H]	3.991
C-H	O=C(O)C1[CH]CN(C2CC2)C1 + hydrogen atom, [H]	4.279
C-H	O=C(O)C1CCN([C]2CC2)C1 + hydrogen atom, [H]	4.346
O-H	[O]C(=O)C1CCN(C2CC2)C1 + hydrogen atom, [H]	4.715
C-O	O=[C]C1CCN(C2CC2)C1 + hydroxyl radical, [OH]	4.733
C-H	O=C(O)C1CCN(C2[CH]C2)C1 + hydrogen atom, [H]	4.748

## O=C(O)C1CCN(CO)C1

bond	radicals formed	enthalpy of homolysis (eV)
C-N	O=C(O)C1CC[N]C1 + [CH2]O	3.433
C-H	O=C(O)[C]1CCN(CO)C1 + hydrogen atom, [H]	3.893
C-H	O=C(O)C1[CH]N(CO)CC1 + hydrogen atom, [H]	3.898
C-C	O=[C]O + OCN1C[CH]CC1	3.913
C-O	[CH2]N1CCC(C(=O)O)C1 + hydroxyl radical, [OH]	3.931
C-H	O=C(O)C1C[CH]N(CO)C1 + hydrogen atom, [H]	3.935
C-H	O=C(O)C1CCN([CH]O)C1 + hydrogen atom, [H]	4.075
C-H	O=C(O)C1[CH]CN(CO)C1 + hydrogen atom, [H]	4.255
O-H	[O]CN1CCC(C(=O)O)C1 + hydrogen atom, [H]	4.560
C-O	O=[C]C1CCN(CO)C1 + hydroxyl radical, [OH]	4.754
O-H	[O]C(=O)C1CCN(CO)C1 + hydrogen atom, [H]	4.759

## O=C(O)C1CCN(Cc2ccccc2)C1

bond	radicals formed	enthalpy of homolysis (eV)
C-N	O=C(O)C1CC[N]C1 + benzyl radical, [CH2]c1ccccc1	2.886
C-H	O=C(O)C1CCN([CH]c2ccccc2)C1 + hydrogen atom, [H]	3.661
C-H	O=C(O)[C]1CCN(Cc2ccccc2)C1 + hydrogen atom, [H]	3.878
C-C	O=[C]O + [CH]1CCN(Cc2ccccc2)C1	3.908
C-H	O=C(O)C1[CH]N(Cc2ccccc2)CC1 + hydrogen atom, [H]	3.950
C-H	O=C(O)C1C[CH]N(Cc2ccccc2)C1 + hydrogen atom, [H]	3.960
C-C	[CH2]N1CCC(C(=O)O)C1 + phenyl radical, [c]1ccccc1	4.149
C-H	O=C(O)C1[CH]CN(Cc2ccccc2)C1 + hydrogen atom, [H]	4.199
O-H	[O]C(=O)C1CCN(Cc2ccccc2)C1 + hydrogen atom, [H]	4.698
C-O	O=[C]C1CCN(Cc2ccccc2)C1 + hydroxyl radical, [OH]	4.733
C-H	O=C(O)C1CCN(Cc2cc[c]cc2)C1 + hydrogen atom, [H]	4.853
C-H	O=C(O)C1CCN(Cc2[c]cccc2)C1 + hydrogen atom, [H]	4.853
C-H	O=C(O)C1CCN(Cc2c[c]ccc2)C1 + hydrogen atom, [H]	4.866

## O=C(O)C1CCN(O)C1

bond	radicals formed	enthalpy of homolysis (eV)
N-O	O=C(O)C1CC[N]C1 + hydroxyl radical, [OH]	2.615
O-H	[O]N1CCC(C(=O)O)C1 + hydrogen atom, [H]	3.248
C-H	O=C(O)[C]1CCN(O)C1 + hydrogen atom, [H]	3.932
C-C	O=[C]O + ON1C[CH]CC1	3.944
C-H	O=C(O)C1[CH]N(O)CC1 + hydrogen atom, [H]	4.056
C-H	O=C(O)C1C[CH]N(O)C1 + hydrogen atom, [H]	4.132
C-H	O=C(O)C1[CH]CN(O)C1 + hydrogen atom, [H]	4.290
O-H	[O]C(=O)C1CCN(O)C1 + hydrogen atom, [H]	4.734
C-O	O=[C]C1CCN(O)C1 + hydroxyl radical, [OH]	4.748